Torsional energies (calculated, isolated molecules, the rest relaxed at each angle, atoms numbered as in the SMILES, hydrogens last, from a machine-learned potential, ±0.004 eV)

**C[S@@](=O)/C=C/C=O**

C4-C5-C6-O7 angle (degrees),relative energy (eV)
0,0.025
30,0.059
60,0.164
90,0.267
120,0.202
150,0.061
180,0.000
210,0.046
240,0.179
270,0.256
300,0.166
330,0.062

**CC=C=CCC(C)=O**

C3-C4-C5-C6 angle (degrees),relative energy (eV)
0,0.028
30,0.045
60,0.071
90,0.013
120,0.003
150,0.060
180,0.126
210,0.060
240,0.003
270,0.013
300,0.071
330,0.045

**O=C(F)Cc1cccs1**

O1-C2-C4-C5 angle (degrees),relative energy (eV)
0,0.000
30,0.026
60,0.049
90,0.026
120,0.015
150,0.041
180,0.066
210,0.041
240,0.015
270,0.026
300,0.049
330,0.026

**C=C(C)C(=O)C1CC1**

C1-C2-C4-O5 angle (degrees),relative energy (eV)
0,0.074
30,0.095
60,0.158
90,0.209
120,0.118
150,0.017
180,0.000
210,0.017
240,0.118
270,0.209
300,0.158
330,0.095